Heats of reaction, computed (gas phase, 298.15 K, ±2 to 4 kJ/mol)

| reaction | ΔH (kJ/mol) |
| --- | --- |
| CC(=O)CN(C)C(=O)CCc1ccccc1 + ClCl (chlorine) ⇌ CC(=O)CN(C)C(=O)CCc1ccc(Cl)cc1 + Cl (hydrogen chloride) | -124 |
| CC(=O)CN(C)C(=O)CCc1ccccc1 + C (methane) ⇌ CC=O (acetaldehyde) + CCN(C)C(=O)CCc1ccccc1 | 37 |
| CC(=O)CN(C)C(=O)CCc1ccccc1 + O[N+](=O)[O-] (nitric acid) ⇌ CC(=O)CN(C)C(=O)CCc1ccc([N+](=O)[O-])cc1 + O (water) | -132 |
| CC(=O)CN(C)C(=O)CCc1ccccc1 + O[N+](=O)[O-] (nitric acid) ⇌ CC(=O)CN(C)C(=O)CCc1cccc([N+](=O)[O-])c1 + O (water) | -134 |
| CC(=O)CN(C)C(=O)CCc1ccccc1 + CN (methylamine) ⇌ CN=C(C)CN(C)C(=O)CCc1ccccc1 + O (water) | -2 |
| CC(=O)CN(C)C(=O)CCc1ccccc1 + O (water) ⇌ CNCC(C)=O + O=C(O)CCc1ccccc1 | 26 |
| CC(=O)CN(C)C(=O)CCc1ccccc1 + O (water) ⇌ CN(CC(C)(O)O)C(=O)CCc1ccccc1 | -34 |
| CC(=O)CN(C)C(=O)CCc1ccccc1 + C#N (hydrogen cyanide) ⇌ CN(CC(C)(O)C#N)C(=O)CCc1ccccc1 | -56 |
| C=C(C)C(=C)C1CO1 + [H][H] (hydrogen) ⇌ C=C(C(C)C)C1CO1 | -105 |
| C=C(C)C(=C)C1CO1 + Cl (hydrogen chloride) ⇌ C=C(C)C(CCl)C1CO1 | -43 |
| C=C(C)C(=C)C1CO1 + BrBr (bromine) ⇌ C=C(C)C(Br)(CBr)C1CO1 | -100 |
| C=C(C)C(=C)C1CO1 + BrBr (bromine) ⇌ C=C(C1CO1)C(C)(Br)CBr | -108 |
| C=C(C)C(=C)C1CO1 + C=C (ethylene) ⇌ CC1=C(C2CO2)CCCC1 | -165 |
| C=C(C)C(=C)C1CO1 + ClCl (chlorine) ⇌ C=C(C)C(=C)C1(Cl)CO1 + Cl (hydrogen chloride) | -123 |
| C=C(C)C(=C)C1CO1 + Cl (hydrogen chloride) ⇌ C=C(C)C(C)(Cl)C1CO1 | -51 |
| C=C(C)C(=C)C1CO1 + [H][H] (hydrogen) ⇌ C=C(C)C(C)C1CO1 | -110 |
| CC(=O)c1c[nH]c(C(C)=O)n1 + CN (methylamine) ⇌ CN=C(C)c1c[nH]c(C(C)=O)n1 + O (water) | -3 |
| CC(=O)c1c[nH]c(C(C)=O)n1 + C (methane) ⇌ CC (ethane) + CC(=O)c1nc(C=O)c[nH]1 | 44 |
| CC(=O)c1c[nH]c(C(C)=O)n1 + CN (methylamine) ⇌ CN=C(C)c1nc(C(C)=O)c[nH]1 + O (water) | -12 |
| CC(=O)c1c[nH]c(C(C)=O)n1 + C (methane) ⇌ CC (ethane) + CC(=O)c1c[nH]c(C=O)n1 | 47 |
| CC(=O)c1c[nH]c(C(C)=O)n1 + O[N+](=O)[O-] (nitric acid) ⇌ CC(=O)c1nc(C(C)=O)c([N+](=O)[O-])[nH]1 + O (water) | -77 |
| CC(=O)c1c[nH]c(C(C)=O)n1 + O (water) ⇌ CC(=O)c1nc(C(C)(O)O)c[nH]1 | -8 |
| CC(=O)c1c[nH]c(C(C)=O)n1 + CO (methanol) ⇌ COC(C)(O)c1c[nH]c(C(C)=O)n1 | -26 |
| CC(=O)c1c[nH]c(C(C)=O)n1 + NO (hydroxylamine) ⇌ CC(=O)c1nc(C(C)=NO)c[nH]1 + O (water) | -46 |
| OCC1(C=NO)CCSCN1 ⇌ O=CC1(C=NO)CCSCN1 + [H][H] (hydrogen) | 85 |
| OCC1(C=NO)CCSCN1 + ClCl (chlorine) ⇌ ON=CC1(C(O)Cl)CCSCN1 + Cl (hydrogen chloride) | -131 |
| OCC1(C=NO)CCSCN1 + OO (hydrogen peroxide) ⇌ O=S1CCC(C=NO)(CO)NC1 + O (water) | -210 |
| OCC1(C=NO)CCSCN1 + C (methane) ⇌ CC1(C=NO)CCSCN1 + CO (methanol) | 25 |
| OCC1(C=NO)CCSCN1 + ClCl (chlorine) ⇌ OCC1(C=NO)CC(Cl)SCN1 + Cl (hydrogen chloride) | -114 |
| OCC1(C=NO)CCSCN1 + [H][H] (hydrogen) ⇌ OCC1(CNO)CCSCN1 | -60 |
| OCC1(C=NO)CCSCN1 + C (methane) ⇌ C=NO + CC1(CO)CCSCN1 | 25 |
| CCCC=CC(N)=O + C=CC=C (1,3-butadiene) ⇌ CCCC1CC=CCC1C(N)=O | -159 |
| CCCC=CC(N)=O + C (methane) ⇌ C=CCCC + CC(N)=O (acetamide) | 25 |
| CCCC=CC(N)=O + O (water) ⇌ CCCCC(O)C(N)=O | -42 |
| CCCC=CC(N)=O + Br (hydrogen bromide) ⇌ CCCCC(Br)C(N)=O | -59 |
| CCCC=CC(N)=O + O (water) ⇌ CCCC=CC(=O)O + N (ammonia) | 2 |
| CCCC=CC(N)=O + ClCl (chlorine) ⇌ CCC(Cl)C=CC(N)=O + Cl (hydrogen chloride) | -127 |
| CCCC=CC(N)=O + Br (hydrogen bromide) ⇌ CCCC(Br)CC(N)=O | -69 |
| CCCC=CC(N)=O + BrBr (bromine) ⇌ CCCC(Br)C(Br)C(N)=O | -110 |
| NC(=O)CO[SiH3] + O (water) ⇌ N (ammonia) + O=C(O)CO[SiH3] | 18 |
| NC(=O)CO[SiH3] + C (methane) ⇌ CC(N)=O (acetamide) + CO[SiH3] | 25 |
| NC(=O)CO[SiH3] + ClCl (chlorine) ⇌ NC(=O)C(Cl)O[SiH3] + Cl (hydrogen chloride) | -124 |
| NC(=O)CO[SiH3] + C (methane) ⇌ CCO[SiH3] + NC=O (formamide) | 35 |
| COCC=C(C1CC1)C(C)(C)C + Cl (hydrogen chloride) ⇌ COCCC(Cl)(C1CC1)C(C)(C)C | -68 |
| COCC=C(C1CC1)C(C)(C)C + Br (hydrogen bromide) ⇌ COCC(Br)C(C1CC1)C(C)(C)C | -73 |
| COCC=C(C1CC1)C(C)(C)C + ClCl (chlorine) ⇌ COCC=C(C(C)(C)C)C1(Cl)CC1 + Cl (hydrogen chloride) | -123 |
| COCC=C(C1CC1)C(C)(C)C + C (methane) ⇌ C=C(C1CC1)C(C)(C)C + CCOC | 1 |
| COCC=C(C1CC1)C(C)(C)C + C (methane) ⇌ CC(C)C (isobutane) + COCC=C(C)C1CC1 | 2 |
| COCC=C(C1CC1)C(C)(C)C + [H][H] (hydrogen) ⇌ COCCC(C1CC1)C(C)(C)C | -126 |
| COCC=C(C1CC1)C(C)(C)C + ClCl (chlorine) ⇌ COCC=C(C1CC1)C(C)(C)CCl + Cl (hydrogen chloride) | -125 |
| COCC=C(C1CC1)C(C)(C)C + O (water) ⇌ COCC(O)C(C1CC1)C(C)(C)C | -44 |
| CSc1cccc(NC(=O)CF)c1 + C (methane) ⇌ CF (fluoromethane) + CSc1cccc(NC(C)=O)c1 | 20 |
| CSc1cccc(NC(=O)CF)c1 + ClCl (chlorine) ⇌ CSc1cccc(NC(=O)C(F)Cl)c1 + Cl (hydrogen chloride) | -112 |
| CSc1cccc(NC(=O)CF)c1 + ClCl (chlorine) ⇌ CSc1cccc(NC(=O)CF)c1Cl + Cl (hydrogen chloride) | -113 |
| CSc1cccc(NC(=O)CF)c1 + O (water) ⇌ CSc1cccc(N)c1 + O=C(O)CF | 33 |
| CSc1cccc(NC(=O)CF)c1 + OO (hydrogen peroxide) ⇌ CS(=O)c1cccc(NC(=O)CF)c1 + O (water) | -211 |
| CSc1cccc(NC(=O)CF)c1 + O[N+](=O)[O-] (nitric acid) ⇌ CSc1cc(NC(=O)CF)cc([N+](=O)[O-])c1 + O (water) | -125 |
| CSc1cccc(NC(=O)CF)c1 + O[N+](=O)[O-] (nitric acid) ⇌ CSc1cccc(NC(=O)CF)c1[N+](=O)[O-] + O (water) | -98 |
| CSc1cccc(NC(=O)CF)c1 + ClCl (chlorine) ⇌ O=C(CF)Nc1cccc(SCCl)c1 + Cl (hydrogen chloride) | -108 |